# Electron affinities of radicals, computed (gas phase, 298.15 K, ±1.8 kJ/mol)

radical: anion, electron affinity (kJ/mol)
[CH2]S(=O)CN=C=N: [CH2-]S(=O)CN=C=N, 210
CS(=O)[CH]N=C=N: CS(=O)[CH-]N=C=N, 176
[CH2]C(=O)C=C[N+](=O)[O-]: [CH2-]C(=O)C=C[N+](=O)[O-], 272